Computed conformers (isolated molecules, atoms numbered as in the SMILES, hydrogens last, machine-learned potential, ±0.004 eV)

C#C[C@@H]1N[C@@H](C)CC[C@@](Cl)(C=O)[C@@H]1/N=C\CC(=O)c1nnns1

conformer  shape                                                                                                     energy above the lowest (eV)
1          C8-C9-C11-O12 114°; C9-C13-N14-C15 113°; N14-C15-C16-C17 123°; C15-C16-C17-O18 103°; C16-C17-C19-N20 2°   0.000
2          C8-C9-C11-O12 113°; C9-C13-N14-C15 112°; N14-C15-C16-C17 -109°; C15-C16-C17-O18 -18°; C16-C17-C19-N20 7°  0.004
3          C8-C9-C11-O12 111°; C9-C13-N14-C15 114°; N14-C15-C16-C17 115°; C15-C16-C17-O18 89°; C16-C17-C19-N20 -2°   0.015
4          C8-C9-C11-O12 -1°; C9-C13-N14-C15 147°; N14-C15-C16-C17 142°; C15-C16-C17-O18 127°; C16-C17-C19-N20 8°    0.073
5          C8-C9-C11-O12 115°; C9-C13-N14-C15 115°; N14-C15-C16-C17 -109°; C15-C16-C17-O18 -26°; C16-C17-C19-N20 4°  0.096

C#C[C@@H]1N[C@@H](C)CC[C@@](Cl)(C=O)[C@H]1/N=C\CC(=O)c1nnns1

conformer  shape                                                                                                       energy above the lowest (eV)
1          C8-C9-C11-O12 145°; C9-C13-N14-C15 -122°; N14-C15-C16-C17 73°; C15-C16-C17-O18 -114°; C16-C17-C19-N20 8°    0.000
2          C8-C9-C11-O12 -28°; C9-C13-N14-C15 -134°; N14-C15-C16-C17 -167°; C15-C16-C17-O18 -22°; C16-C17-C19-N20 -5°  0.008
3          C8-C9-C11-O12 6°; C9-C13-N14-C15 -110°; N14-C15-C16-C17 121°; C15-C16-C17-O18 5°; C16-C17-C19-N20 -3°       0.046
4          C8-C9-C11-O12 64°; C9-C13-N14-C15 -135°; N14-C15-C16-C17 -139°; C15-C16-C17-O18 -2°; C16-C17-C19-N20 0°     0.052
5          C8-C9-C11-O12 4°; C9-C13-N14-C15 -125°; N14-C15-C16-C17 -166°; C15-C16-C17-O18 108°; C16-C17-C19-N20 -2°    0.078

C#C[C@@H]1N[C@@H](F)c2sc(C(C)=O)nc2[C@@H]1C

conformer  shape               energy above the lowest (eV)
1          S8-C9-C10-C11 179°  0.000
2          S8-C9-C10-C11 179°  0.130
3          S8-C9-C10-C11 180°  0.160
4          S8-C9-C10-C11 -1°   0.216

C#C[C@@H]1N[C@H](F)c2sc(C(C)=O)nc2[C@H]1C

conformer  shape                energy above the lowest (eV)
1          S8-C9-C10-C11 -179°  0.000
2          S8-C9-C10-C11 -179°  0.117
3          S8-C9-C10-C11 -178°  0.140
4          S8-C9-C10-C11 -179°  0.161

C#C[C@@H]1N[C@@](O)(OC)N[C@@H]2C[C@@H]12

conformer  shape                                  energy above the lowest (eV)
1          N4-C5-O6-H16 -164°; N4-C5-O7-C8 -60°   0.000
2          N4-C5-O6-H16 -168°; N4-C5-O7-C8 53°    0.035
3          N4-C5-O6-H16 -146°; N4-C5-O7-C8 -163°  0.063
4          N4-C5-O6-H16 39°; N4-C5-O7-C8 -168°    0.120
5          N4-C5-O6-H16 16°; N4-C5-O7-C8 -80°     0.181

C#C[C@@H]1N[C@@](O)(OC)N[C@@H]2C[C@H]12

conformer  shape                                  energy above the lowest (eV)
1          N4-C5-O6-H16 -35°; N4-C5-O7-C8 -176°   0.000
2          N4-C5-O6-H16 -166°; N4-C5-O7-C8 -177°  0.011
3          N4-C5-O6-H16 -178°; N4-C5-O7-C8 -59°   0.025
4          N4-C5-O6-H16 -115°; N4-C5-O7-C8 -63°   0.037
5          N4-C5-O6-H16 55°; N4-C5-O7-C8 173°     0.046